**Electron affinities of radicals (calculated, gas phase, 298.15 K, machine-learned potential, ±2 kJ/mol)**

{"radical": "N#C[CH]NC(=O)c1cccc(CO)c1", "anion": "N#C[CH-]NC(=O)c1cccc(CO)c1", "electron_affinity_kj_per_mol": 197.9}
{"radical": "N#CCNC(=O)c1cccc(C[O])c1", "anion": "N#CCNC(=O)c1cccc(C[O-])c1", "electron_affinity_kj_per_mol": 256.9}
{"radical": "N#CC[N]C(=O)c1cccc(CO)c1", "anion": "N#CC[N-]C(=O)c1cccc(CO)c1", "electron_affinity_kj_per_mol": 358.6}